**Calculated reaction enthalpies from bond strengths (isolated molecules, 298.15 K, bond dissociation enthalpies in kJ/mol, ±1.9 kJ/mol)**

[C-]#[N+]CCC(=O)O + O → OO + [C-]#[N+]CCC=O; broken O-C in [C-]#[N+]CCC(=O)O 461.0, O-H in O 496.4; formed O-O in OO 209.5, C-H in [C-]#[N+]CCC=O 377.7; ΔH 957.4 - 587.2 = 370.2 kJ/mol

NC=CCO + OO → O + NC=CC(O)O; broken H-C in NC=CCO 335.2, O-O in OO 209.5; formed H-O in O 496.4, C-O in NC=CC(O)O 352.0; ΔH 544.7 - 848.4 = -303.7 kJ/mol

O=CCC(=S)CF + C → CC(=O)CC(=S)CF + [H][H]; broken C-H in O=CCC(=S)CF 371.7, C-H in C 438.0; formed C-C in CC(=O)CC(=S)CF 354.8, H-H in [H][H] 435.4; ΔH 809.7 - 790.2 = 19.5 kJ/mol